# Geometry of O/N=C/c1nccnc1Cl, C5H4ClN3O (computed, gas phase, Å, at the energy minimum)

14
C5H4ClN3O
O -2.147 0.150 2.973
N -1.197 0.606 2.063
C -1.024 -0.268 1.148
C -0.092 -0.110 0.029
N -0.101 -1.159 -0.802
C 0.709 -1.134 -1.856
C 1.548 -0.058 -2.098
N 1.573 0.999 -1.286
C 0.768 0.975 -0.241
Cl 0.834 2.358 0.776
H -2.195 0.870 3.605
H -1.577 -1.203 1.154
H 0.688 -1.991 -2.514
H 2.211 -0.035 -2.951

Rotational constants (GHz): 1.860, 0.909, 0.611